Computed electron affinities of radicals (gas phase, 298.15 K, ±0.6 kcal/mol)

radical                      anion                         electron affinity (kcal/mol)
[CH2]C(=O)Nc1c[nH]c2ccccc12  [CH2-]C(=O)Nc1c[nH]c2ccccc12  40.0
[CH2]C(=O)c1c[nH]c2ccccc12   [CH2-]C(=O)c1c[nH]c2ccccc12   43.0
CC(=O)[N]c1c[nH]c2ccccc12    CC(=O)[N-]c1c[nH]c2ccccc12    53.1
CC(=O)NC1=C[N]c2ccccc21      CC(=O)Nc1c[n-]c2ccccc12       59.0
CP(C)C1=C[N]c2ccccc21        CP(C)c1c[n-]c2ccccc12         60.5
CC(=O)C1=C[N]c2ccccc21       CC(=O)c1c[n-]c2ccccc12        70.9